# Calculated electron affinities of radicals (isolated molecules, 298.15 K, from a machine-learned potential, ±3 kJ/mol)

| radical | anion | electron affinity (kJ/mol) |
| --- | --- | --- |
| COC(=O)c1cccc(O[CH]C(C)=O)c1 | COC(=O)c1cccc(O[CH-]C(C)=O)c1 | 192 |
| COC(=O)[CH]Oc1cccc([N+](=O)[O-])c1 | COC(=O)[CH-]Oc1cccc([N+](=O)[O-])c1 | 211 |
| [CH2]C(=O)COc1cccc(C(=O)OC)c1 | [CH2-]C(=O)COc1cccc(C(=O)OC)c1 | 222 |